# Bonds broken and formed, computed (gas phase, 298.15 K, bond dissociation enthalpies in kcal/mol, from a machine-learned potential, ±0.7 kcal/mol)

N#CCOC(=O)c1cccc(-c2ccccc2)c1 + CCl (chloromethane) → C (methane) + N#CCOC(=O)c1cc(Cl)cc(-c2ccccc2)c1; broken H-C in N#CCOC(=O)c1cccc(-c2ccccc2)c1 113.2, C-Cl in CCl (chloromethane) 83.6; formed H-C in C (methane) 104.7, C-Cl in N#CCOC(=O)c1cc(Cl)cc(-c2ccccc2)c1 96.5; ΔH 196.8 - 201.2 = -4.4 kcal/mol